**Proton affinities (calculated, isolated molecules, 298.15 K, ±1.9 kJ/mol)**

[O-][O+]=CCF

| ion formed | atom | proton affinity (kJ/mol) |
| --- | --- | --- |
| [O-][OH+2]=CCF | O | 554.8 |

FPCOC(F)(F)F

| ion formed | atom | proton affinity (kJ/mol) |
| --- | --- | --- |
| F[PH2+]COC(F)(F)F | P | 787.1 |
| FPC[OH+]C(F)(F)F | O | 682.8 |

C=CCCO[SiH3]

| ion formed | atom | proton affinity (kJ/mol) |
| --- | --- | --- |
| C=CCC[OH+][SiH3] | O | 824.8 |

CC1CCCCC1=O

| ion formed | atom | proton affinity (kJ/mol) |
| --- | --- | --- |
| CC1CCCCC1=[OH+] | O | 849.3 |

CCCCOP(=O)(O)O

| ion formed | atom | proton affinity (kJ/mol) |
| --- | --- | --- |
| CCCCOP(O)(O)=[OH+] | O | 865.8 |
| CCCC[OH+]P(=O)(O)O | O | 755.6 |
| CCCCOP(=O)(O)[OH2+] | O | 726.4 |

NCCC=NCF

| ion formed | atom | proton affinity (kJ/mol) |
| --- | --- | --- |
| [NH3+]CCC=NCF | N | 949.0 |
| NCCC=[NH+]CF | N | 942.0 |